Computed isomers (isolated molecules, 298.15 K, machine-learned potential, ±1.9 kJ/mol)

C5H8N2O:

isomer         relative enthalpy (kJ/mol)
OCCc1c[nH]cn1  0
CCOc1ncc[nH]1  19
CC(C)c1nnco1   58
COCn1ccnc1     69
CC(C)c1ncno1   83
CNCc1ccno1     171

C5H8N2O2S:

isomer                 relative enthalpy (kJ/mol)
C[S@@](=O)CC(=O)NCC#N  0
CS(=O)(=O)C/C=N/CC#N   67
C[S@@](=O)c1cc(CN)on1  184

C14H26N2:

isomer                                                  relative enthalpy (kJ/mol)
C[C@@H]1CCC[C@@H]2[C@@H](CN)[C@@H]3CNC[C@@H]3[C@@H]2C1  0
C1CC[C@@H]2NCN[C@H]3CCCCCC23CC1                         26